Effects of one substituent, computed (isolated molecules, 298.15 K, from a machine-learned potential, ±0.02 eV):

Bond dissociation enthalpy

substituent	molecule	product	bond dissociation enthalpy (eV)
phenyl	COCN(C)C(=O)Cc1ccccc1	COC[N]C(=O)Cc1ccccc1 + [CH3]	3.885
cyclopropyl	COCN(C)C(=O)CC1CC1	COC[N]C(=O)CC1CC1 + [CH3]	3.885
amino	COCN(C)C(=O)CN	COC[N]C(=O)CN + [CH3]	3.891
tert-butyl	COCN(C)C(=O)CC(C)(C)C	COC[N]C(=O)CC(C)(C)C + [CH3]	3.892
methyl	CCC(=O)N(C)COC	CCC(=O)[N]COC + [CH3]	3.901
benzyl	COCN(C)C(=O)CCc1ccccc1	COC[N]C(=O)CCc1ccccc1 + [CH3]	3.903
4-methoxyphenyl	COCN(C)C(=O)Cc1ccc(OC)cc1	COC[N]C(=O)Cc1ccc(OC)cc1 + [CH3]	3.904
ethyl	CCCC(=O)N(C)COC	CCCC(=O)[N]COC + [CH3]	3.907
isopropyl	COCN(C)C(=O)CC(C)C	COC[N]C(=O)CC(C)C + [CH3]	3.908
acetoxy	COCN(C)C(=O)COC(C)=O	COC[N]C(=O)COC(C)=O + [CH3]	3.910
H	COCN(C)C(C)=O	COC[N]C(C)=O + [CH3]	3.912
mercapto	COCN(C)C(=O)CS	COC[N]C(=O)CS + [CH3]	3.913
vinyl	C=CCC(=O)N(C)COC	C=CCC(=O)[N]COC + [CH3]	3.913
trifluoromethyl	COCN(C)C(=O)CC(F)(F)F	COC[N]C(=O)CC(F)(F)F + [CH3]	3.920
nitro	COCN(C)C(=O)C[N+](=O)[O-]	COC[N]C(=O)C[N+](=O)[O-] + [CH3]	3.925
dimethylamino	COCN(C)C(=O)CN(C)C	COC[N]C(=O)CN(C)C + [CH3]	3.926
methylthio	COCN(C)C(=O)CSC	COC[N]C(=O)CSC + [CH3]	3.929
4-pyridyl	COCN(C)C(=O)Cc1ccncc1	COC[N]C(=O)Cc1ccncc1 + [CH3]	3.929
bromo	COCN(C)C(=O)CBr	COC[N]C(=O)CBr + [CH3]	3.930
ethynyl	C#CCC(=O)N(C)COC	C#CCC(=O)[N]COC + [CH3]	3.931
trifluoromethoxy	COCN(C)C(=O)COC(F)(F)F	COC[N]C(=O)COC(F)(F)F + [CH3]	3.932
chloro	COCN(C)C(=O)CCl	COC[N]C(=O)CCl + [CH3]	3.932
aminomethyl	COCN(C)C(=O)CCN	COC[N]C(=O)CCN + [CH3]	3.937
fluoro	COCN(C)C(=O)CF	COC[N]C(=O)CF + [CH3]	3.941
methoxy	COCC(=O)N(C)COC	COC[N]C(=O)COC + [CH3]	3.945
methoxycarbonyl	COCN(C)C(=O)CC(=O)OC	COC[N]C(=O)CC(=O)OC + [CH3]	3.946
hydroxymethyl	COCN(C)C(=O)CCO	COC[N]C(=O)CCO + [CH3]	3.967
carboxy	COCN(C)C(=O)CC(=O)O	COC[N]C(=O)CC(=O)O + [CH3]	3.969
cyano	COCN(C)C(=O)CC#N	COC[N]C(=O)CC#N + [CH3]	3.975
hydroxy	COCN(C)C(=O)CO	COC[N]C(=O)CO + [CH3]	3.978
formyl	COCN(C)C(=O)CC=O	COC[N]C(=O)CC=O + [CH3]	3.988
acetamido	COCN(C)C(=O)CNC(C)=O	COC[N]C(=O)CNC(C)=O + [CH3]	3.995
carbamoyl	COCN(C)C(=O)CC(N)=O	COC[N]C(=O)CC(N)=O + [CH3]	3.998
acetyl	COCN(C)C(=O)CC(C)=O	COC[N]C(=O)CC(C)=O + [CH3]	4.011
methylsulfinyl	COCN(C)C(=O)CS(C)=O	COC[N]C(=O)CS(C)=O + [CH3]	4.061
methylsulfonyl	COCN(C)C(=O)CS(C)(=O)=O	COC[N]C(=O)CS(C)(=O)=O + [CH3]	4.084

substituent	molecule	product	bond dissociation enthalpy (eV)
methyl	CCC(=O)OCCO	CCC(=O)O[CH]CO + [H]	4.302
H	CC(=O)OCCO	CC(=O)O[CH]CO + [H]	4.304
benzyl	O=C(CCc1ccccc1)OCCO	O=C(CCc1ccccc1)O[CH]CO + [H]	4.304
amino	NCC(=O)OCCO	NCC(=O)O[CH]CO + [H]	4.307
dimethylamino	CN(C)CC(=O)OCCO	CN(C)CC(=O)O[CH]CO + [H]	4.307
isopropyl	CC(C)CC(=O)OCCO	CC(C)CC(=O)O[CH]CO + [H]	4.308
ethyl	CCCC(=O)OCCO	CCCC(=O)O[CH]CO + [H]	4.309
hydroxymethyl	O=C(CCO)OCCO	O=C(CCO)O[CH]CO + [H]	4.309
vinyl	C=CCC(=O)OCCO	C=CCC(=O)O[CH]CO + [H]	4.312
propynyl	CC#CCC(=O)OCCO	CC#CCC(=O)O[CH]CO + [H]	4.313
methylthio	CSCC(=O)OCCO	CSCC(=O)O[CH]CO + [H]	4.315
aminomethyl	NCCC(=O)OCCO	NCCC(=O)O[CH]CO + [H]	4.315
ethynyl	C#CCC(=O)OCCO	C#CCC(=O)O[CH]CO + [H]	4.315
chloro	O=C(CCl)OCCO	O=C(CCl)O[CH]CO + [H]	4.317
tert-butyl	CC(C)(C)CC(=O)OCCO	CC(C)(C)CC(=O)O[CH]CO + [H]	4.318
acetamido	CC(=O)NCC(=O)OCCO	CC(=O)NCC(=O)O[CH]CO + [H]	4.319
propargyl	C#CCCC(=O)OCCO	C#CCCC(=O)O[CH]CO + [H]	4.320
hydroxy	O=C(CO)OCCO	O=C(CO)O[CH]CO + [H]	4.321
trifluoromethyl	O=C(CC(F)(F)F)OCCO	O=C(CC(F)(F)F)O[CH]CO + [H]	4.325
dimethylphosphino	CP(C)CC(=O)OCCO	CP(C)CC(=O)O[CH]CO + [H]	4.326
mercapto	O=C(CS)OCCO	O=C(CS)O[CH]CO + [H]	4.326
phenyl	O=C(Cc1ccccc1)OCCO	O=C(Cc1ccccc1)O[CH]CO + [H]	4.326
fluoro	O=C(CF)OCCO	O=C(CF)O[CH]CO + [H]	4.327
trifluoromethoxy	O=C(COC(F)(F)F)OCCO	O=C(COC(F)(F)F)O[CH]CO + [H]	4.328
cyanomethyl	N#CCCC(=O)OCCO	N#CCCC(=O)O[CH]CO + [H]	4.334
methoxy	COCC(=O)OCCO	COCC(=O)O[CH]CO + [H]	4.336
bromo	O=C(CBr)OCCO	O=C(CBr)O[CH]CO + [H]	4.340
methylsulfonyloxy	CS(=O)(=O)OCC(=O)OCCO	CS(=O)(=O)OCC(=O)O[CH]CO + [H]	4.341
cyclopropyl	O=C(CC1CC1)OCCO	O=C(CC1CC1)O[CH]CO + [H]	4.351
nitro	O=C(C[N+](=O)[O-])OCCO	O=C(C[N+](=O)[O-])O[CH]CO + [H]	4.360
cyano	N#CCC(=O)OCCO	N#CCC(=O)O[CH]CO + [H]	4.371
carbamoyl	NC(=O)CC(=O)OCCO	NC(=O)CC(=O)O[CH]CO + [H]	4.379
carboxy	O=C(O)CC(=O)OCCO	O=C(O)CC(=O)O[CH]CO + [H]	4.381
methoxycarbonyl	COC(=O)CC(=O)OCCO	COC(=O)CC(=O)O[CH]CO + [H]	4.382
methylsulfonyl	CS(=O)(=O)CC(=O)OCCO	CS(=O)(=O)CC(=O)O[CH]CO + [H]	4.384
formyl	O=CCC(=O)OCCO	O=CCC(=O)O[CH]CO + [H]	4.403
acetyl	CC(=O)CC(=O)OCCO	CC(=O)CC(=O)O[CH]CO + [H]	4.422
acetoxy	CC(=O)OCC(=O)OCCO	CC(=O)OCC(=O)O[CH]CO + [H]	4.439

Deprotonation enthalpy

substituent	molecule	product	deprotonation enthalpy (eV)
nitro	CC(CN)C[N+](=O)[O-]	CC([CH-][N+](=O)[O-])CN	15.283
formyl	CC(CN)CC=O	CC([CH-]C=O)CN	15.648
acetyl	CC(=O)CC(C)CN	CC(=O)[CH-]C(C)CN	15.670
methylsulfonyl	CC(CN)CS(C)(=O)=O	CC([CH-]S(C)(=O)=O)CN	15.872
carboxy	CC(CN)CC(=O)O	CC([CH-]C(=O)O)CN	15.886
methoxycarbonyl	COC(=O)CC(C)CN	COC(=O)[CH-]C(C)CN	15.983
cyano	CC(CN)CC#N	CC([CH-]C#N)CN	16.090
carbamoyl	CC(CN)CC(N)=O	CC([CH-]C(N)=O)CN	16.136